Calculated conformers (gas phase, atoms numbered as in the SMILES, hydrogens last, from a machine-learned potential, ±0.4 kJ/mol):

**C[C@H](CN1CCCC1)[C@H](O)c1ocnc1O**

conformer: shape | relative energy (kJ/mol)
1: C1-C2-C3-N4 173°; C2-C3-N4-C5 159°; C1-C2-C9-O10 -170°; C2-C9-O10-H32 -37°; C2-C9-C11-O12 -55°; hydrogen bond O10-H···N4 1.80 Å; hydrogen bond O16-H···O10 1.98 Å | 0.0
2: C1-C2-C3-N4 179°; C2-C3-N4-C5 -77°; C1-C2-C9-O10 -171°; C2-C9-O10-H32 -47°; C2-C9-C11-O12 78°; hydrogen bond O10-H···N4 1.91 Å | 7.2
3: C1-C2-C3-N4 175°; C2-C3-N4-C5 167°; C1-C2-C9-O10 -175°; C2-C9-O10-H32 -42°; C2-C9-C11-O12 -97°; hydrogen bond O10-H···N4 1.88 Å | 7.8
4: C1-C2-C3-N4 173°; C2-C3-N4-C5 -88°; C1-C2-C9-O10 -169°; C2-C9-O10-H32 -36°; C2-C9-C11-O12 -55°; hydrogen bond O10-H···N4 1.80 Å; hydrogen bond O16-H···O10 1.97 Å | 9.7
5: C1-C2-C3-N4 -68°; C2-C3-N4-C5 136°; C1-C2-C9-O10 176°; C2-C9-O10-H32 175°; C2-C9-C11-O12 -161°; hydrogen bond O16-H···N4 1.65 Å | 9.9

**C[C@H](CN1CCCC1)[C@@H](O)c1ocnc1O**

1: C1-C2-C3-N4 174°; C2-C3-N4-C5 -75°; C1-C2-C9-O10 -179°; C2-C9-O10-H32 -36°; C2-C9-C11-O12 78°; hydrogen bond O10-H···N4 1.80 Å; hydrogen bond O16-H···O10 1.97 Å | 0.0
2: C1-C2-C3-N4 -67°; C2-C3-N4-C5 -146°; C1-C2-C9-O10 63°; C2-C9-O10-H32 35°; C2-C9-C11-O12 50°; hydrogen bond O10-H···N4 1.80 Å; hydrogen bond O16-H···O10 2.00 Å | 3.1
3: C1-C2-C3-N4 130°; C2-C3-N4-C5 167°; C1-C2-C9-O10 67°; C2-C9-O10-H32 174°; C2-C9-C11-O12 -178°; hydrogen bond O16-H···N4 1.66 Å | 6.2
4: C1-C2-C3-N4 176°; C2-C3-N4-C5 171°; C1-C2-C9-O10 -177°; C2-C9-O10-H32 -42°; C2-C9-C11-O12 -56°; hydrogen bond O10-H···N4 1.87 Å | 7.8
5: C1-C2-C3-N4 -70°; C2-C3-N4-C5 89°; C1-C2-C9-O10 63°; C2-C9-O10-H32 45°; C2-C9-C11-O12 -79°; hydrogen bond O10-H···N4 1.90 Å | 18.0

**C=CO[C@H](/C=C/CCO)[N+](=O)[O-]**

1: C1-C2-O3-C4 -3°; C2-O3-C4-C5 -171°; O3-C4-C5-C6 133°; C5-C6-C7-C8 122°; C6-C7-C8-O9 61° | 0.0
2: C1-C2-O3-C4 -3°; C2-O3-C4-C5 -172°; O3-C4-C5-C6 134°; C5-C6-C7-C8 -118°; C6-C7-C8-O9 -176° | 0.2
3: C1-C2-O3-C4 -3°; C2-O3-C4-C5 -172°; O3-C4-C5-C6 132°; C5-C6-C7-C8 -118°; C6-C7-C8-O9 -175° | 1.3
4: C1-C2-O3-C4 -3°; C2-O3-C4-C5 -172°; O3-C4-C5-C6 132°; C5-C6-C7-C8 -2°; C6-C7-C8-O9 180° | 1.6
5: C1-C2-O3-C4 -3°; C2-O3-C4-C5 -172°; O3-C4-C5-C6 134°; C5-C6-C7-C8 -7°; C6-C7-C8-O9 69° | 1.7